Relaxed molecules, calculated positions (Å). Atoms in the order of the SMILES, hydrogens last

| atom | x (Å) | y (Å) | z (Å) |
| --- | --- | --- | --- |
| O1 | -0.905 | -1.381 | 2.033 |
| C2 | 0.128 | -0.790 | 1.865 |
| O3 | 1.277 | -1.409 | 1.525 |
| C4 | 0.324 | 0.694 | 2.018 |
| C5 | -0.945 | 1.474 | 1.746 |
| S6 | -1.554 | 1.331 | 0.039 |
| S7 | -0.007 | 2.056 | -1.067 |
| C8 | 0.892 | 0.559 | -1.574 |
| C9 | 0.084 | -0.303 | -2.495 |
| C10 | -0.684 | -1.435 | -1.986 |
| O11 | 0.566 | -1.639 | -2.658 |
| H12 | 1.081 | -2.355 | 1.483 |
| H13 | 1.134 | 1.027 | 1.371 |
| H14 | 0.653 | 0.867 | 3.046 |
| H15 | -1.769 | 1.090 | 2.347 |
| H16 | -0.800 | 2.527 | 1.977 |
| H17 | 1.775 | 0.943 | -2.090 |
| H18 | 1.220 | -0.014 | -0.710 |
| H19 | -0.243 | 0.170 | -3.414 |
| H20 | -1.553 | -1.776 | -2.531 |
| H21 | -0.677 | -1.641 | -0.924 |

Bonds of each atom but hydrogen, with their lengths:
O1: C2 1.202
C2: O1 1.202, O3 1.349, C4 1.505
O3: C2 1.349, H12 0.967
C4: C2 1.505, C5 1.514, H13 1.089, H14 1.093
C5: C4 1.514, S6 1.818, H15 1.090, H16 1.088
S6: C5 1.818, S7 2.035
S7: S6 2.035, C8 1.818
C8: S7 1.818, C9 1.498, H17 1.092, H18 1.087
C9: C8 1.498, C10 1.460, O11 1.430, H19 1.084
C10: C9 1.460, O11 1.434, H20 1.081, H21 1.082
O11: C9 1.430, C10 1.434

Double bond: O1=C2

SMILES: O=C(O)CCSSC[C@@H]1CO1

| atom | x (Å) | y (Å) | z (Å) |
| --- | --- | --- | --- |
| C1 | -3.523 | 0.230 | 0.541 |
| C2 | -2.601 | 1.098 | 0.125 |
| C3 | -1.617 | 0.842 | -0.975 |
| S4 | 0.097 | 1.124 | -0.405 |
| C5 | 0.198 | -0.060 | 0.887 |
| C6 | 1.326 | -0.685 | 1.238 |
| C7 | 2.651 | -0.521 | 0.562 |
| C8 | 3.579 | 0.401 | 1.331 |
| O9 | 3.834 | -0.200 | 2.593 |
| C10 | -1.727 | -0.519 | -1.599 |
| C11 | -1.516 | -0.706 | -3.029 |
| O12 | -2.839 | -0.719 | -2.475 |
| H13 | -3.642 | -0.742 | 0.082 |
| H14 | -4.200 | 0.488 | 1.341 |
| H15 | -2.522 | 2.070 | 0.597 |
| H16 | -1.744 | 1.597 | -1.754 |
| H17 | -0.719 | -0.212 | 1.445 |
| H18 | 1.290 | -1.330 | 2.107 |
| H19 | 3.140 | -1.491 | 0.469 |
| H20 | 2.508 | -0.113 | -0.440 |
| H21 | 3.105 | 1.379 | 1.457 |
| H22 | 4.510 | 0.535 | 0.773 |
| H23 | 4.383 | 0.393 | 3.108 |
| H24 | -1.523 | -1.354 | -0.938 |
| H25 | -1.287 | 0.157 | -3.642 |
| H26 | -1.166 | -1.660 | -3.398 |

Bonds of each atom but hydrogen, with their lengths:
C1: C2 1.333, H13 1.081, H14 1.079
C2: C1 1.333, C3 1.498, H15 1.083
C3: C2 1.498, S4 1.828, C10 1.501, H16 1.092
S4: C3 1.828, C5 1.755
C5: S4 1.755, C6 1.336, H17 1.084
C6: C5 1.336, C7 1.496, H18 1.083
C7: C6 1.496, C8 1.517, H19 1.090, H20 1.091
C8: C7 1.517, O9 1.421, H21 1.094, H22 1.094
O9: C8 1.421, H23 0.958
C10: C3 1.501, C11 1.458, O12 1.430, H24 1.084
C11: C10 1.458, O12 1.434, H25 1.083, H26 1.081
O12: C10 1.430, C11 1.434

Double bonds: C1=C2, C5=C6

SMILES: C=C[C@@H](S/C=C\CCO)[C@@H]1CO1